# Conformers, calculated (isolated molecules, atoms numbered as in the SMILES, hydrogens last, ±0.4 kJ/mol)

## OCc1cccc(/C=C/CBr)c1

| conformer | shape | energy above the lowest (kJ/mol) |
| --- | --- | --- |
| 1 | H13-O1-C2-C3 -57°; O1-C2-C3-C4 135°; C6-C7-C8-C9 8°; C8-C9-C10-Br11 114° | 0.00 |
| 2 | H13-O1-C2-C3 -56°; O1-C2-C3-C4 -49°; C6-C7-C8-C9 -173°; C8-C9-C10-Br11 113° | 0.02 |
| 3 | H13-O1-C2-C3 59°; O1-C2-C3-C4 -141°; C6-C7-C8-C9 -174°; C8-C9-C10-Br11 -113° | 0.35 |
| 4 | H13-O1-C2-C3 -180°; O1-C2-C3-C4 -177°; C6-C7-C8-C9 -10°; C8-C9-C10-Br11 -114° | 3.51 |
| 5 | H13-O1-C2-C3 175°; O1-C2-C3-C4 171°; C6-C7-C8-C9 -2°; C8-C9-C10-Br11 -114° | 3.54 |

## OCc1cccc(/C=C/CC(F)(F)F)c1

| conformer | shape | energy above the lowest (kJ/mol) |
| --- | --- | --- |
| 1 | H16-O1-C2-C3 58°; O1-C2-C3-C4 -143°; C6-C7-C8-C9 172°; C8-C9-C10-C11 -118°; C9-C10-C11-F12 -58° | 0.00 |
| 2 | H16-O1-C2-C3 175°; O1-C2-C3-C4 173°; C6-C7-C8-C9 -172°; C8-C9-C10-C11 117°; C9-C10-C11-F12 -61° | 2.57 |
| 3 | H16-O1-C2-C3 -179°; O1-C2-C3-C4 -172°; C6-C7-C8-C9 -13°; C8-C9-C10-C11 -117°; C9-C10-C11-F12 -177° | 3.15 |
| 4 | H16-O1-C2-C3 175°; O1-C2-C3-C4 170°; C6-C7-C8-C9 9°; C8-C9-C10-C11 -120°; C9-C10-C11-F12 -178° | 3.18 |
| 5 | H16-O1-C2-C3 -174°; O1-C2-C3-C4 19°; C6-C7-C8-C9 -174°; C8-C9-C10-C11 -120°; C9-C10-C11-F12 -59° | 3.93 |

## OCc1cccc(/C=C\CCc2ccccc2)c1

| conformer | shape | energy above the lowest (kJ/mol) |
| --- | --- | --- |
| 1 | H19-O1-C2-C3 -48°; O1-C2-C3-C4 -77°; C6-C7-C8-C9 57°; C8-C9-C10-C11 105°; C9-C10-C11-C12 -69° | 0.00 |
| 2 | H19-O1-C2-C3 52°; O1-C2-C3-C4 61°; C6-C7-C8-C9 -133°; C8-C9-C10-C11 -121°; C9-C10-C11-C12 72° | 3.70 |
| 3 | H19-O1-C2-C3 55°; O1-C2-C3-C4 -139°; C6-C7-C8-C9 -54°; C8-C9-C10-C11 -99°; C9-C10-C11-C12 68° | 4.41 |
| 4 | H19-O1-C2-C3 -177°; O1-C2-C3-C4 7°; C6-C7-C8-C9 -134°; C8-C9-C10-C11 -120°; C9-C10-C11-C12 73° | 7.44 |
| 5 | H19-O1-C2-C3 171°; O1-C2-C3-C4 140°; C6-C7-C8-C9 -130°; C8-C9-C10-C11 98°; C9-C10-C11-C12 -67° | 9.76 |